Interaction energies, calculated (isolated molecules, molecules kept rigid in the shapes that they have in contact, zero with the same shapes far apart, ±0.1 kcal/mol):

O=C1CCO1 and methylamine (CN), C···N

distance (Å): interaction energy (kcal/mol)
2.60: -3.1
2.80: -5.6
3.00: -6.2
3.20: -5.8
3.40: -5.2
3.70: -4.1
4.00: -3.2
4.50: -2.0
5.00: -1.4
6.00: -0.7
7.00: -0.4
9.00: -0.2

BrN1CC1 and thiophene (c1ccsc1), C···S

3.33: -1.7
3.53: -3.4
3.73: -3.7
3.93: -3.5
4.13: -3.1
4.43: -2.3
4.73: -1.7
5.23: -1.0
5.73: -0.6
6.73: -0.2
7.73: -0.1
9.73: 0.0

formaldehyde (C=O) and hydrazine (NN), C···N

2.34: -2.4
2.54: -4.8
2.74: -5.3
2.94: -5.0
3.14: -4.4
3.44: -3.3
3.74: -2.5
4.24: -1.5
4.74: -1.0
5.74: -0.4
6.74: -0.2
8.74: -0.1

O=C(S)C[SiH3] and tetrahydrofuran (C1CCOC1), S···O

3.01: -4.5
3.21: -6.7
3.41: -7.3
3.61: -6.9
3.81: -6.3
4.11: -5.1
4.41: -4.0
4.91: -2.7
5.41: -1.8
6.41: -0.9
7.41: -0.5
9.41: -0.2